Deprotonation enthalpies of CC(=O)C1(N)CC(C)N1C(=O)O (computed, isolated molecules, 298.15 K, ±2 kJ/mol)

{"ion_formed": "CC(=O)C1(N)CC(C)N1C(=O)[O-]", "atom": "O", "deprotonation_enthalpy_kj_per_mol": 1402}
{"ion_formed": "CC(=O)C1([NH-])CC(C)N1C(=O)O", "atom": "N", "deprotonation_enthalpy_kj_per_mol": 1514}